**Calculated electron affinities of radicals (isolated molecules, 298.15 K, ±0.018 eV)**

| radical | anion | electron affinity (eV) |
| --- | --- | --- |
| [O]n1cccc1 | [O-]n1cccc1 | 1.812 |